Calculated deprotonation enthalpies (isolated molecules, 298.15 K, from a machine-learned potential, ±0.019 eV):

C=CCS(C)(=O)=O

ion formed,atom,deprotonation enthalpy (eV)
C=C[CH-]S(C)(=O)=O,C,15.352
C=CCS([CH2-])(=O)=O,C,15.849

C=CCS(C)=O

ion formed,atom,deprotonation enthalpy (eV)
C=C[CH-]S(C)=O,C,15.756
C=CCS([CH2-])=O,C,16.175